# Calculated conformers of O[C@H]1CNCC[C@H]2CCNC[C@H]21 (isolated molecules, atoms numbered as in the SMILES, hydrogens last, ±0.1 kcal/mol)

{"conformer": "1", "shape": "H13-O1-C2-C3 162°; C6 on C7 axial; C2 on C12 equatorial", "relative_energy_kcal_per_mol": 0.00}
{"conformer": "2", "shape": "H13-O1-C2-C3 -36°; hydrogen bond O1-H···N4 2.06 Å", "relative_energy_kcal_per_mol": 2.21}
{"conformer": "3", "shape": "H13-O1-C2-C3 165°", "relative_energy_kcal_per_mol": 4.76}
{"conformer": "4", "shape": "H13-O1-C2-C3 -61°", "relative_energy_kcal_per_mol": 5.90}
{"conformer": "5", "shape": "H13-O1-C2-C3 56°", "relative_energy_kcal_per_mol": 7.41}